A molecule relaxed and distorted, calculated positions (Å). Atoms in the order of the SMILES, hydrogens last

CC(=O)NC/C=C\C(F)(F)F:

66.7 kJ/mol higher:
19
positions
C 2.425 -0.596 2.063
C 1.680 0.386 1.195
O 1.619 1.574 1.460
N 1.077 -0.254 0.075
C 0.259 0.700 -0.765
C -1.109 0.899 -0.174
C -2.232 0.318 -0.593
C -2.287 -0.636 -1.744
F -2.027 -0.050 -2.922
F -1.400 -1.641 -1.618
F -3.497 -1.194 -1.840
H 2.490 -1.589 1.623
H 3.426 -0.209 2.238
H 1.920 -0.661 3.024
H 1.017 -1.130 -0.010
H 0.752 1.666 -0.848
H 0.213 0.246 -1.751
H -1.153 1.555 0.686
H -3.180 0.498 -0.109

Relaxed:
19
positions
C 2.425 -0.596 2.063
C 1.680 0.386 1.195
O 1.619 1.574 1.460
N 1.086 -0.134 0.086
C 0.259 0.700 -0.765
C -1.109 0.899 -0.174
C -2.232 0.318 -0.593
C -2.287 -0.636 -1.744
F -2.027 -0.050 -2.922
F -1.400 -1.641 -1.618
F -3.497 -1.194 -1.840
H 2.490 -1.589 1.623
H 3.426 -0.209 2.238
H 1.920 -0.661 3.024
H 1.017 -1.130 -0.010
H 0.752 1.666 -0.848
H 0.213 0.246 -1.751
H -1.153 1.555 0.686
H -3.180 0.498 -0.109